Calculated electron affinities of radicals (gas phase, 298.15 K, machine-learned potential, ±0.6 kcal/mol):

radical: anion | electron affinity (kcal/mol)
- COC1=Nc2ccc(C=O)cc2[N]1: COc1nc2ccc(C=O)cc2[n-]1 | 78.7